Proton affinities of CS(=O)(=O)C1CCCC(C(N)=O)O1, computed (isolated molecules, 298.15 K, from a machine-learned potential, ±2 kJ/mol)

| ion formed | atom | proton affinity (kJ/mol) |
| --- | --- | --- |
| CS(=O)(=O)C1CCCC(C(N)=[OH+])O1 | O | 903 |